**Computed bonds broken and formed (isolated molecules, 298.15 K, bond dissociation enthalpies in kJ/mol, from a machine-learned potential, ±2 kJ/mol)**

CC(=O)Oc1cccc(OCCl)c1 + hydrogen fluoride, F -> fluoromethane, CF + O=COc1cccc(OCCl)c1
Broken: C-C in CC(=O)Oc1cccc(OCCl)c1 391.8, F-H in hydrogen fluoride, F 570.3
Formed: C-F in fluoromethane, CF 461.5, C-H in O=COc1cccc(OCCl)c1 410.0
ΔH = 962.1 - 871.5 = 90.6 kJ/mol

CC(=O)Oc1cccc(OCO)c1 + water, O -> OCOc1cccc(O)c1 + acetic acid, CC(=O)O
Broken: C-O in CC(=O)Oc1cccc(OCO)c1 418.3, O-H in water, O 496.4
Formed: C-O in OCOc1cccc(O)c1 465.7, O-H in acetic acid, CC(=O)O 457.3
ΔH = 914.7 - 923.0 = -8.3 kJ/mol

CC(=O)Oc1cccc(OCS)c1 + chloromethane, CCl -> methane, C + CC(=O)Oc1cccc(OCS)c1Cl
Broken: H-C in CC(=O)Oc1cccc(OCS)c1 463.1, C-Cl in chloromethane, CCl 349.7
Formed: H-C in methane, C 438.0, C-Cl in CC(=O)Oc1cccc(OCS)c1Cl 380.2
ΔH = 812.8 - 818.2 = -5.4 kJ/mol

CC(=O)Oc1cccc(OCc2ccccc2)c1 + hydrogen peroxide, OO -> CC(=O)Oc1cccc(OCO)c1 + phenol, Oc1ccccc1
Broken: C-C in CC(=O)Oc1cccc(OCc2ccccc2)c1 421.3, O-O in hydrogen peroxide, OO 209.5
Formed: C-O in CC(=O)Oc1cccc(OCO)c1 411.2, C-O in phenol, Oc1ccccc1 465.9
ΔH = 630.8 - 877.1 = -246.3 kJ/mol